# Conformers of C[P@@](CS(C)(=O)=O)C1(Cc2nnon2)CCC1, computed (isolated molecules, atoms numbered as in the SMILES, hydrogens last, ±0.4 kJ/mol)

{"conformer": "1", "shape": "C1-P2-C3-S4 -178°; P2-C3-S4-C5 56°; C1-P2-C8-C9 -70°; P2-C8-C9-C10 62°; C8-C9-C10-N11 63°", "relative_energy_kj_per_mol": 0.0}
{"conformer": "2", "shape": "C1-P2-C3-S4 -87°; P2-C3-S4-C5 -66°; C1-P2-C8-C9 -51°; P2-C8-C9-C10 177°; C8-C9-C10-N11 -87°", "relative_energy_kj_per_mol": 0.2}
{"conformer": "3", "shape": "C1-P2-C3-S4 -85°; P2-C3-S4-C5 -65°; C1-P2-C8-C9 69°; P2-C8-C9-C10 56°; C8-C9-C10-N11 -97°", "relative_energy_kj_per_mol": 1.6}
{"conformer": "4", "shape": "C1-P2-C3-S4 -88°; P2-C3-S4-C5 -66°; C1-P2-C8-C9 70°; P2-C8-C9-C10 177°; C8-C9-C10-N11 -84°", "relative_energy_kj_per_mol": 1.6}
{"conformer": "5", "shape": "C1-P2-C3-S4 177°; P2-C3-S4-C5 60°; C1-P2-C8-C9 -66°; P2-C8-C9-C10 171°; C8-C9-C10-N11 86°", "relative_energy_kj_per_mol": 2.0}